Computed tautomeric equilibria (isolated molecules, 298.15 K, from a machine-learned potential, ±1.5 kJ/mol)

tautomer A,tautomer B,ΔH (A to B) (kJ/mol),ΔG (A to B) (kJ/mol),B at equilibrium (%)
OC#Cc1cccs1,O=C=Cc1cccs1,-121.3,-118.3,>99
O=C(O)C=C1N=NNO1,O=C(O)Cc1nnno1,-130.2,-132.4,>99
OC(O)=Cc1nnno1,O=C(O)Cc1nnno1,-31.1,-36.6,>99
O=C(O)C=C1NN=NO1,O=C(O)Cc1nnno1,-26.7,-31.2,>99
CNC(O)=NCSC,CNC(=O)NCSC,-58.3,-60.0,>99
CN=C(O)NCSC,CNC(=O)NCSC,-74.0,-74.3,>99
NC(S)=CS,NC(=S)CS,-49.8,-48.6,>99
N=C(S)CS,NC(=S)CS,-40.2,-39.0,>99
NC(S)C=S,NC(=S)CS,-79.6,-79.9,>99
C=C(O)N=CS(C)(=O)=O,CC(=O)N=CS(C)(=O)=O,-55.7,-56.9,>99
COC(O)=CCCCS,COC(=O)CCCCS,-100.7,-104.7,>99
CCCCC=C(C)O,CCCCCC(C)=O,-43.6,-46.4,>99
C=C(O)CCCCC,CCCCCC(C)=O,-50.6,-54.7,>99
NCC=C(O)CBr,NCCC(=O)CBr,-22.5,-25.0,>99
NCCC(O)=CBr,NCCC(=O)CBr,-31.4,-35.2,>99